# Enthalpies of isomers of C8H13N5O3S2, computed (isolated molecules, 298.15 K, machine-learned potential, ±0.012 eV)

isomer: ΔH relative to the lowest isomer listed (eV)
O=S(=O)(N[C@H]1N[C@@H]2CCCC[C@@H]2S1)c1nnon1: 0.000
O=S(=O)(N[C@H]1N[C@H]2CCCC[C@H]2S1)c1nnon1: 0.123
O=S(=O)(N[C@H]1N[C@H]2CCCC[C@@H]2S1)c1nnon1: 0.108
O=S(=O)(N[C@H]1N[C@@H]2CCCC[C@H]2S1)c1nnon1: 0.143